## Vibrations of CS[C@@H](O)[C@@H](O)C=O, C4H8O3S, computed (isolated molecules, harmonic)

Harmonic vibrations (cm^-1): 55, 88, 109, 148, 183, 230, 250, 302, 354, 420, 453, 503, 605, 725, 744, 774, 852, 980, 981, 995, 1021, 1090, 1185, 1243, 1276, 1283, 1339, 1357, 1397, 1435, 1438, 1476, 1493, 1772, 2991, 3010, 3051, 3071, 3143, 3159, 3717, 3771
Zero-point energy: 77.9 kcal/mol
Entropy at 298.15 K (vibrations below 60 cm^-1 counted as 60): 404.4 J/(mol K)
Rotational constants (GHz): 2.670, 1.239, 0.980